Computed reaction enthalpies from bond strengths (gas phase, 298.15 K, bond dissociation enthalpies in kcal/mol, ±0.5 kcal/mol):

CN(C)C1CCOC1 + hydrogen, [H][H] → CNC1CCOC1 + methane, C: ΔH -17.1 kcal/mol
  broken: N-C in CN(C)C1CCOC1 77.8, H-H in hydrogen, [H][H] 104.1
  formed: N-H in CNC1CCOC1 94.3, C-H in methane, C 104.7

CN(C)C1COC(C=O)C1 + water, O → formic acid, O=CO + CN(C)C1CCOC1: ΔH -6.1 kcal/mol
  broken: C-C in CN(C)C1COC(C=O)C1 77.7, O-H in water, O 118.6
  formed: C-O in formic acid, O=CO 109.2, C-H in CN(C)C1CCOC1 93.2

CN(C)C1COC(CO)C1 + hydrogen chloride, Cl → CN(C)C1COC(Cl)C1 + methanol, CO: ΔH 8.1 kcal/mol
  broken: C-C in CN(C)C1COC(CO)C1 84.7, Cl-H in hydrogen chloride, Cl 103.0
  formed: C-Cl in CN(C)C1COC(Cl)C1 83.6, C-H in methanol, CO 96.0

CN(C)C1COC(Cl)C1 + water, O → CN(C)C1COC(O)C1 + hydrogen chloride, Cl: ΔH 0.6 kcal/mol
  broken: C-Cl in CN(C)C1COC(Cl)C1 83.6, O-H in water, O 118.6
  formed: C-O in CN(C)C1COC(O)C1 98.6, Cl-H in hydrogen chloride, Cl 103.0

CN(C)C1COC(N[N+](=O)[O-])C1 + hydrogen chloride, Cl → CN(C)C1COC(N[N+](=O)[O-])C1Cl + hydrogen, [H][H]: ΔH 16.8 kcal/mol
  broken: C-H in CN(C)C1COC(N[N+](=O)[O-])C1 100.0, Cl-H in hydrogen chloride, Cl 103.0
  formed: C-Cl in CN(C)C1COC(N[N+](=O)[O-])C1Cl 82.1, H-H in hydrogen, [H][H] 104.1